**Tautomeric equilibria, calculated (gas phase, 298.15 K, from a machine-learned potential, ±0.3 kcal/mol)**

tautomer A: tautomer B; ΔH (A to B) (kcal/mol); ΔG (A to B) (kcal/mol); B at equilibrium (%)
O=C1CC(Cl)C(=O)O1: O=C1OC(O)=CC1Cl; 19.2; 19.1; <1
O=C1CC(Cl)C(=O)O1: O=C1CC(Cl)=C(O)O1; 18.7; 18.7; <1
NC(O)C(=O)O: N=C(O)C(O)O; 11.9; 11.7; <1
NC(O)C(=O)O: NC(O)=C(O)O; 25.1; 23.5; <1
NC(O)C(=O)O: NC(=O)C(O)O; -1.1; -1.7; 95